**Vibrations (calculated, gas phase, harmonic)**

**C[C@@H]1C=C1c1ccc(C#N)cc1, C11H9N**

Harmonic vibrations (cm^-1): 50, 60, 89, 140, 163, 193, 249, 326, 374, 408, 416, 473, 534, 553, 565, 587, 655, 707, 755, 783, 841, 853, 860, 921, 979, 991, 1004, 1026, 1038, 1105, 1123, 1125, 1181, 1202, 1219, 1265, 1309, 1333, 1395, 1415, 1437, 1496, 1505, 1538, 1600, 1653, 1795, 2279, 3027, 3068, 3097, 3114, 3194, 3195, 3212, 3213, 3278
Zero-point energy: 430.4 kJ/mol
Entropy at 298.15 K (vibrations below 60 cm^-1 counted as 60): 432.5 J/(mol K)
Rotational constants (GHz): 3.262, 0.433, 0.392

**CCC1=C[C@@H]1C#N, C6H7N**

Harmonic vibrations (cm^-1): 58, 106, 185, 219, 228, 341, 389, 560, 626, 711, 720, 794, 908, 957, 997, 1018, 1054, 1104, 1111, 1154, 1292, 1358, 1379, 1421, 1480, 1507, 1513, 1843, 2277, 3042, 3050, 3076, 3126, 3129, 3133, 3302
Zero-point energy: 294.1 kJ/mol
Entropy at 298.15 K (vibrations below 60 cm^-1 counted as 60): 359.3 J/(mol K)
Rotational constants (GHz): 6.641, 1.415, 1.284

**CCC1=C[C@@H]1CC, C7H12**

Harmonic vibrations (cm^-1): 59, 70, 124, 188, 220, 236, 294, 380, 444, 530, 705, 706, 786, 798, 868, 937, 996, 1024, 1039, 1049, 1100, 1108, 1121, 1142, 1223, 1287, 1294, 1344, 1369, 1409, 1414, 1417, 1480, 1491, 1504, 1506, 1511, 1512, 1816, 3022, 3030, 3031, 3039, 3045, 3060, 3065, 3105, 3112, 3123, 3125, 3274
Zero-point energy: 445.8 kJ/mol
Entropy at 298.15 K (vibrations below 60 cm^-1 counted as 60): 382.3 J/(mol K)
Rotational constants (GHz): 5.182, 1.412, 1.196